Electron affinities of radicals (computed, gas phase, 298.15 K, machine-learned potential, ±2 kJ/mol):

{"radical": "COP(C)(=O)O[CH]C(N)=O", "anion": "COP(C)(=O)O[CH-]C(N)=O", "electron_affinity_kj_per_mol": 167.3}
{"radical": "N#CCC(=O)CC(=O)[C]1CCC1", "anion": "N#CCC(=O)CC(=O)[C-]1CCC1", "electron_affinity_kj_per_mol": 220.1}
{"radical": "[CH2]S(=O)(=O)c1ccccc1CC", "anion": "[CH2-]S(=O)(=O)c1ccccc1CC", "electron_affinity_kj_per_mol": 232.2}
{"radical": "[O]Cc1cc(C2CC2)n[nH]1", "anion": "[O-]Cc1cc(C2CC2)n[nH]1", "electron_affinity_kj_per_mol": 247.5}
{"radical": "OCC1=CC(C2CC2)=N[N]1", "anion": "OCc1cc(C2CC2)n[n-]1", "electron_affinity_kj_per_mol": 291.9}
{"radical": "N#C[CH]C(=O)CC(=O)C1CCC1", "anion": "N#C[CH-]C(=O)CC(=O)C1CCC1", "electron_affinity_kj_per_mol": 312.2}
{"radical": "N#CCC(=O)[CH]C(=O)C1CCC1", "anion": "N#CCC(=O)[CH-]C(=O)C1CCC1", "electron_affinity_kj_per_mol": 327.4}
{"radical": "COP(C)(=O)OCC([NH])=O", "anion": "COP(C)(=O)OCC([NH-])=O", "electron_affinity_kj_per_mol": 328.6}